## Conformers, calculated (gas phase, atoms numbered as in the SMILES, hydrogens last, ±0.4 kJ/mol)

### C#C[C@H]1C[C@@H]([C@H](C)[C@@H]2C[C@@H]3SCO[C@H](CCO)[C@H]3CS2)CN1CC

conformer: shape | relative energy (kJ/mol)
- 1: C4-C5-C6-C7 64°; C5-C6-C8-C9 -46°; O13-C14-C15-C16 58°; C14-C15-C16-O17 63°; C15-C16-O17-H45 -175°; C6 on C8 equatorial; S11 on C10 equatorial; C14 on C18 equatorial; C9 on C10 equatorial; C15 on C14 equatorial; C19 on C18 equatorial | 0.0
- 2: C4-C5-C6-C7 -60°; C5-C6-C8-C9 46°; O13-C14-C15-C16 -69°; C14-C15-C16-O17 172°; C15-C16-O17-H45 65°; C6 on C8 equatorial; S11 on C10 equatorial; C14 on C18 equatorial; C9 on C10 equatorial; C15 on C14 equatorial; C19 on C18 equatorial | 7.7
- 3: C4-C5-C6-C7 -48°; C5-C6-C8-C9 -39°; O13-C14-C15-C16 40°; C14-C15-C16-O17 51°; C15-C16-O17-H45 -77°; C6 on C8 equatorial; S11 on C10 equatorial; C14 on C18 equatorial; C9 on C10 equatorial; C15 on C14 equatorial; C19 on C18 equatorial | 9.9
- 4: C4-C5-C6-C7 173°; C5-C6-C8-C9 44°; O13-C14-C15-C16 128°; C14-C15-C16-O17 177°; C15-C16-O17-H45 60°; C6 on C8 equatorial; S11 on C10 equatorial; C14 on C18 equatorial; C9 on C10 equatorial; C15 on C14 equatorial; C19 on C18 equatorial | 24.6
- 5: C4-C5-C6-C7 -65°; C5-C6-C8-C9 -175°; O13-C14-C15-C16 145°; C14-C15-C16-O17 178°; C15-C16-O17-H45 177° | 26.4

### C#C[C@H]1C[C@](C(F)F)([P@@](C)CN)CC[C@@H]1C(C)=O

- 1: C4-C5-C6-F7 -60°; C4-C5-P9-C10 44°; C5-P9-C11-N12 68°; P9-C11-N12-H29 58°; C14-C15-C16-C17 104°; C2 on C3 equatorial; C6 on C5 equatorial; P9 on C5 axial; C16 on C15 equatorial | 0.0
- 2: C4-C5-C6-F7 -53°; C4-C5-P9-C10 85°; C5-P9-C11-N12 -55°; P9-C11-N12-H29 176°; C14-C15-C16-C17 -86°; C2 on C3 equatorial; C6 on C5 equatorial; P9 on C5 axial; C16 on C15 equatorial | 7.5
- 3: C4-C5-C6-F7 52°; C4-C5-P9-C10 54°; C5-P9-C11-N12 71°; P9-C11-N12-H29 154°; C14-C15-C16-C17 97°; C2 on C3 equatorial; C6 on C5 equatorial; P9 on C5 axial; C16 on C15 equatorial | 12.1
- 4: C4-C5-C6-F7 -180°; C4-C5-P9-C10 65°; C5-P9-C11-N12 173°; P9-C11-N12-H29 68°; C14-C15-C16-C17 50°; C2 on C3 axial; C6 on C5 axial; P9 on C5 equatorial; C16 on C15 axial | 15.2
- 5: C4-C5-C6-F7 -51°; C4-C5-P9-C10 81°; C5-P9-C11-N12 -60°; P9-C11-N12-H29 -69°; C14-C15-C16-C17 166° | 15.6

### C#C[C@H]1C[C@@](C(F)F)([P@](C)CN)CC[C@@H]1C(C)=O

- 1: C4-C5-C6-F7 59°; C4-C5-P9-C10 67°; C5-P9-C11-N12 180°; P9-C11-N12-H29 67°; C14-C15-C16-C17 -84°; C2 on C3 equatorial; C6 on C5 axial; P9 on C5 equatorial; C16 on C15 equatorial | 0.0
- 2: C4-C5-C6-F7 68°; C4-C5-P9-C10 -50°; C5-P9-C11-N12 -74°; P9-C11-N12-H29 -48°; C14-C15-C16-C17 120°; C2 on C3 equatorial; C6 on C5 axial; P9 on C5 equatorial; C16 on C15 equatorial | 1.0
- 3: C4-C5-C6-F7 177°; C4-C5-P9-C10 158°; C5-P9-C11-N12 -91°; P9-C11-N12-H29 -172°; C14-C15-C16-C17 125°; C2 on C3 equatorial; C6 on C5 axial; P9 on C5 equatorial; C16 on C15 equatorial | 2.0
- 4: C4-C5-C6-F7 169°; C4-C5-P9-C10 40°; C5-P9-C11-N12 172°; P9-C11-N12-H29 -176°; C14-C15-C16-C17 120°; C2 on C3 equatorial; C6 on C5 axial; P9 on C5 equatorial; C16 on C15 equatorial | 4.7
- 5: C4-C5-C6-F7 178°; C4-C5-P9-C10 -87°; C5-P9-C11-N12 -88°; P9-C11-N12-H29 -177°; C14-C15-C16-C17 -84°; C2 on C3 equatorial; C6 on C5 axial; P9 on C5 equatorial; C16 on C15 equatorial | 5.6

### C#C[C@H]1C[C@H](C(N)=O)[C@H]2O[C@H](Cl)C[C@H](C(C)=O)[C@@]12Sc1cnsn1

- 1: C4-C5-C6-N7 -95°; C5-C6-N7-H30 176°; C13-C14-C15-C16 169°; C14-C18-S19-C20 -68°; C18-S19-C20-C21 104°; hydrogen bond N7-H···N24 2.21 Å | 0.0
- 2: C4-C5-C6-N7 168°; C5-C6-N7-H30 169°; C13-C14-C15-C16 -179°; C14-C18-S19-C20 -92°; C18-S19-C20-C21 -97° | 2.2
- 3: C4-C5-C6-N7 123°; C5-C6-N7-H30 9°; C13-C14-C15-C16 -7°; C14-C18-S19-C20 -83°; C18-S19-C20-C21 -91° | 2.7
- 4: C4-C5-C6-N7 162°; C5-C6-N7-H30 9°; C13-C14-C15-C16 180°; C14-C18-S19-C20 135°; C18-S19-C20-C21 114° | 6.5

### C#C[C@H]1C[C@H](C(N)=O)[C@@H]2O[C@H](Cl)C[C@H](C(C)=O)[C@]12Sc1cnsn1

- 1: C4-C5-C6-N7 -102°; C5-C6-N7-H30 11°; C13-C14-C15-C16 143°; C14-C18-S19-C20 65°; C18-S19-C20-C21 176°; C5 on C9 equatorial; Cl12 on C11 equatorial; C15 on C14 equatorial; S19 on C18 equatorial; C3 on C18 axial; hydrogen bond N7-H···O10 1.98 Å | 0.0
- 2: C4-C5-C6-N7 171°; C5-C6-N7-H30 9°; C13-C14-C15-C16 -35°; C14-C18-S19-C20 59°; C18-S19-C20-C21 -103°; C5 on C9 equatorial; Cl12 on C11 equatorial; C15 on C14 equatorial; S19 on C18 equatorial; C3 on C18 axial | 8.0
- 3: C4-C5-C6-N7 173°; C5-C6-N7-H30 169°; C13-C14-C15-C16 -30°; C14-C18-S19-C20 48°; C18-S19-C20-C21 -130°; C5 on C9 equatorial; Cl12 on C11 equatorial; C15 on C14 equatorial; S19 on C18 equatorial; C3 on C18 axial | 8.6

### C#C[C@H]1C[C@H](C(N)=O)[C@@H]2O[C@H](Cl)C[C@H](C(C)=O)[C@@]12Sc1cnsn1

- 1: C4-C5-C6-N7 -171°; C5-C6-N7-H30 176°; C13-C14-C15-C16 179°; C14-C18-S19-C20 123°; C18-S19-C20-C21 127°; C5 on C9 equatorial; Cl12 on C11 equatorial; C15 on C14 equatorial; S19 on C18 axial; C3 on C18 equatorial; hydrogen bond N7-H···O10 2.00 Å | 0.0
- 2: C4-C5-C6-N7 -163°; C5-C6-N7-H30 178°; C13-C14-C15-C16 152°; C14-C18-S19-C20 73°; C18-S19-C20-C21 -152°; C5 on C9 equatorial; Cl12 on C11 equatorial; C15 on C14 equatorial; S19 on C18 axial; C3 on C18 equatorial; hydrogen bond N7-H···O10 1.98 Å | 3.2
- 3: C4-C5-C6-N7 -164°; C5-C6-N7-H30 24°; C13-C14-C15-C16 42°; C14-C18-S19-C20 93°; C18-S19-C20-C21 -119°; C5 on C9 equatorial; Cl12 on C11 equatorial; C15 on C14 equatorial; S19 on C18 axial; C3 on C18 equatorial; hydrogen bond N7-H···O10 1.98 Å | 11.0
- 4: C4-C5-C6-N7 -173°; C5-C6-N7-H30 24°; C13-C14-C15-C16 -176°; C14-C18-S19-C20 -87°; C18-S19-C20-C21 -123°; C5 on C9 equatorial; Cl12 on C11 equatorial; C15 on C14 equatorial; S19 on C18 axial; C3 on C18 equatorial; hydrogen bond N7-H···O10 2.04 Å | 12.0
- 5: C4-C5-C6-N7 -160°; C5-C6-N7-H30 174°; C13-C14-C15-C16 175°; C14-C18-S19-C20 -50°; C18-S19-C20-C21 106°; C5 on C9 equatorial; Cl12 on C11 equatorial; C15 on C14 equatorial; S19 on C18 axial; C3 on C18 equatorial; hydrogen bond N7-H···O10 1.99 Å | 12.7